# Enthalpies of isomers, computed (isolated molecules, 298.15 K)

## C3H10N2Si (±0.16 kcal/mol)

isomer: enthalpy above the lowest of these (kcal/mol)
NC[C@@H]1N[C@@H]1[SiH3]: 0.1
NC[C@@H]1N[C@H]1[SiH3]: 0.0

## C9H12O2 (±0.2 kcal/mol)

C#C[C@@H](/C=C\COC)OC=C: 1.4
C#C[C@@H](/C=C/COC)OC=C: 0.0

## C11H10OS2 (±0.2 kcal/mol)

O/C(=C/c1cccs1)Cc1cccs1: 2.3
O/C(=C\c1cccs1)Cc1cccs1: 0.0

## C10H9F3 (±0.2 kcal/mol)

C/C=C\c1cccc(C(F)(F)F)c1: 1.9
C/C=C/c1cccc(C(F)(F)F)c1: 0.0

## C11H7ClN2O (±0.7 kcal/mol)

N#CCc1cc(-c2ccc(Cl)cc2)no1: 1.6
N#Cc1ccc(-c2cc(CCl)on2)cc1: 1.5
N#Cc1ccc(-c2cc(CCl)no2)cc1: 0.3
N#Cc1ccc2cc(NO)ccc2c1Cl: 0.0

## C7H6FNS (±0.2 kcal/mol)

F/N=C\C=C/c1cccs1: 3.3
F/N=C/C=C\c1cccs1: 3.1
F/N=C\C=C\c1cccs1: 0.1
F/N=C/C=C/c1cccs1: 0.0

## C12H17ClN4O2S (±0.3 kcal/mol)

CC(C)(CCl)[C@@H]1CC[C@@H](/C=C/NC(=O)c2nnno2)S1: 2.0
CC(C)(CCl)[C@@H]1CC[C@H](/C=C/NC(=O)c2nnno2)S1: 1.5
CC(C)(CCl)[C@@H]1CC[C@@H](/C=C\NC(=O)c2nnno2)S1: 0.8
CC(C)(CCl)[C@@H]1CC[C@H](/C=C\NC(=O)c2nnno2)S1: 0.0

## C19H27N3O2 (±0.3 kcal/mol)

C(/CCOc1ccc2c(c1)NCC2)=N/[C@@H]1CN[C@@H]2CCOC[C@@H]2C1: 10.7
C(/CCOc1ccc2c(c1)NCC2)=N/[C@@H]1CN[C@H]2CCOC[C@H]2C1: 7.3
C(/CCOc1ccc2c(c1)NCC2)=N\[C@@H]1CN[C@@H]2CCOC[C@@H]2C1: 3.6
C(/CCOc1ccc2c(c1)NCC2)=N/[C@@H]1CN[C@@H]2CCOC[C@H]2C1: 0.0